## Tautomers (calculated, gas phase, 298.15 K, from a machine-learned potential, ±1.9 kJ/mol)

tautomer A	tautomer B	ΔH (A to B) (kJ/mol)	ΔG (A to B) (kJ/mol)	B at equilibrium (%)
CC=C1C=C(C(C)C)N=N1	C=Cc1cc(C(C)C)n[nH]1	-77	-77	>99
C=Cc1cc(C(C)C)[nH]n1	C=Cc1cc(C(C)C)n[nH]1	0	-1	56
C=CC1=CC(=CC)N=N1	C=Cc1cc(C=C)[nH]n1	-77	-77	>99